Distorted molecules, calculated positions (Å) and forces (kcal/mol/Å, ±0.2). Atoms in the order of the SMILES, hydrogens last

## FC(F)(F)OC1=C[C@H]1c1ccccc1

Energy above the relaxed shape: 8.8 kcal/mol

21
positions, forces
F 2.132 2.038 -3.277 -0.1 0.0 -0.1
C 1.239 1.311 -2.639 0.3 0.4 0.0
F 0.911 1.921 -1.509 -0.2 0.2 0.2
F 0.144 1.216 -3.384 0.0 -0.2 -0.1
O 1.804 0.091 -2.412 -0.3 -0.6 0.0
C 0.996 -0.799 -1.788 -0.3 0.4 0.9
C 0.866 -2.000 -1.348 -0.1 0.4 0.5
C -0.266 -0.999 -1.043 -4.4 0.0 -0.7
C -0.465 -0.463 0.335 53.9 -5.1 3.7
C -1.668 -0.137 0.838 -118.2 -21.9 -97.5
C -1.968 0.346 2.052 12.4 17.3 51.7
C -0.895 0.536 2.914 1.0 3.3 9.1
C 0.394 0.228 2.486 -0.9 0.4 1.0
C 0.606 -0.266 1.207 10.9 -1.9 -1.9
H 1.219 -2.996 -1.170 -0.2 0.1 -0.1
H -1.190 -1.088 -1.611 -0.2 0.2 0.6
H -2.589 -0.301 0.100 44.0 7.8 34.8
H -2.972 0.581 2.375 0.0 -1.6 -4.5
H -1.059 0.923 3.909 1.1 0.3 1.3
H 1.233 0.376 3.152 0.0 0.0 -0.2
H 1.611 -0.501 0.880 1.0 0.2 1.0

## CO/C(Cc1ccc(F)cc1)=N/CC(C)=O

Energy above the relaxed shape: 8.6 kcal/mol

30
positions, forces
C -1.094 2.954 -1.713 0.3 -0.1 0.5
O -1.166 1.544 -1.921 0.3 -0.1 -0.1
C -0.060 0.848 -1.585 -1.2 -0.9 -0.2
C -0.302 -0.632 -1.762 0.1 0.7 0.3
C -0.665 -1.259 -0.436 0.8 0.0 0.1
C 0.219 -2.109 0.223 0.3 -0.2 0.1
C -0.091 -2.638 1.473 0.5 0.5 -1.4
C -1.301 -2.303 2.045 -0.7 -0.2 0.9
F -1.613 -2.807 3.250 0.0 0.1 0.0
C -2.209 -1.466 1.420 1.1 0.0 -1.1
C -1.880 -0.944 0.175 -0.9 -0.1 0.7
N 0.964 1.445 -1.137 0.1 0.7 0.3
C 2.118 0.671 -0.745 0.6 -0.7 0.5
C 2.205 0.378 0.753 2.9 0.7 0.8
C 1.266 1.097 1.679 130.7 46.2 22.2
O 3.033 -0.413 1.146 -0.3 0.1 -0.7
H -2.056 3.342 -2.029 -0.2 0.0 -0.2
H -0.914 3.174 -0.663 0.0 0.0 -0.2
H -0.289 3.386 -2.302 0.0 0.0 -0.1
H -1.111 -0.756 -2.479 -0.2 0.0 -0.3
H 0.586 -1.111 -2.169 0.2 -0.2 -0.1
H 1.172 -2.354 -0.229 -0.5 0.1 0.3
H 0.594 -3.288 1.996 0.1 -0.3 0.3
H -3.146 -1.234 1.903 -0.7 0.2 0.4
H -2.572 -0.281 -0.327 0.1 0.0 -0.1
H 3.014 1.249 -0.981 -0.1 0.1 0.0
H 2.222 -0.290 -1.254 0.0 0.0 -0.2
H 0.373 0.782 1.525 -137.6 -48.1 -23.4
H 1.269 2.165 1.465 2.4 0.4 0.6
H 1.555 0.900 2.706 2.0 0.9 -0.1